# Car of single atoms of Cl and Na, Na13Cl13, calculated

Start (Å):
Cl -9.86 -0.01 -0.02
Na -7.03 -0.10 -0.07
Cl -4.07 0.02 0.09
Na -1.18 -0.00 0.06
Cl 1.72 -0.00 -0.00
Na 4.67 -0.03 -0.01
Cl 7.49 0.06 0.04
Na 9.87 0.63 0.05
Cl 9.82 3.55 -0.09
Na 7.43 3.91 -0.00
Cl 4.68 4.34 0.11
Na 3.50 6.84 0.03
Cl 1.11 7.92 -0.03
Na -1.67 7.85 0.03
Cl -4.32 7.38 0.01
Na -5.57 4.64 -0.03
Cl -8.05 4.00 0.09
Na -9.81 2.93 -0.10
Cl -3.14 -2.99 -0.06
Na -8.66 -2.92 -0.10
Cl -7.31 -5.32 0.01
Na -4.47 -5.29 -0.07
Cl 8.72 -3.00 -0.06
Na 3.11 -3.01 0.07
Cl 4.50 -5.27 -0.05
Na 7.35 -5.44 -0.12

Relaxed: Na13Cl13
Energy released: 826 kJ/mol, ±2%

---

# Car of single atoms of O and P, P12O14

Start (Å):
P (-5.87, -0.02, -0.05); P (-4.13, 0.00, -0.06); O (-2.52, -0.01, -0.02); P (-0.73, 0.03, -0.11); O (1.03, -0.07, 0.02); O (2.81, 0.06, -0.06); O (4.35, -0.01, 0.03); O (5.82, 0.47, -0.07); O (6.01, 2.11, -0.06); P (4.44, 2.42, -0.08); O (2.81, 2.60, -0.03); O (1.99, 4.13, 0.04); O (0.63, 4.73, 0.08); P (-1.06, 4.70, -0.11); O (-2.47, 4.35, 0.11); P (-3.24, 2.75, -0.06); P (-4.71, 2.35, -0.18); O (-5.80, 1.75, 0.00); P (-1.81, -1.68, -0.12); P (-5.08, -1.73, 0.01); P (-4.24, -3.14, -0.08); O (-2.73, -3.12, -0.05); P (5.10, -1.76, -0.03); P (1.82, -1.77, 0.02); O (2.64, -3.18, 0.02); O (4.41, -3.21, -0.05)

Relaxed: P12O14
Energy released: 59.2 eV, ±2%

---

# House of single atoms of C and N, C8N8

Start (Å):
N (-3.04, -0.05, 0.03); C (-1.59, -0.02, 0.11); N (-0.30, 0.09, -0.07); C (1.26, 0.02, 0.09); N (2.66, 0.03, -0.08); C (3.22, 1.05, 0.02); N (3.02, 2.56, 0.00); C (3.12, 3.89, -0.08); N (2.08, 5.01, 0.00); C (1.19, 5.98, 0.00); N (0.03, 6.94, -0.00); C (-0.85, 6.15, 0.01); N (-1.95, 5.28, -0.07); C (-2.80, 4.18, -0.04); N (-3.04, 2.85, 0.00); C (-3.11, 1.38, -0.04)

Relaxed: C8N8
Energy released: 16.3 eV, ±2%

Relaxed positions (Å):
N (-2.65, 0.30, 0.21); C (-1.60, -0.53, 0.18); N (-0.37, 0.16, 0.10); C (0.76, 0.45, 0.03); N (2.02, 0.66, -0.04); C (2.47, 1.87, -0.11); N (2.96, 2.93, -0.17); C (3.45, 4.21, -0.24); N (2.35, 4.99, -0.21); C (1.31, 5.54, -0.17); N (0.18, 6.14, -0.12); C (-0.88, 5.44, -0.04); N (-1.85, 4.76, 0.03); C (-2.99, 4.08, 0.12); N (-2.68, 2.75, 0.14); C (-2.60, 1.58, 0.17)

Heated to 2200 K, 1.5 ps at each temperature: C5N6 and C3N2

---

# Ladder of single atoms of Br and K, K8Br8

Start (Å):
K 0.14 3.17 0.03
K -0.06 6.43 -0.07
K -0.02 9.66 0.05
K -0.11 12.88 0.09
K -0.10 16.06 0.00
K -0.02 19.43 -0.01
Br 6.70 0.02 0.10
Br 6.76 3.16 -0.04
Br 6.75 6.44 0.01
Br 6.74 9.51 -0.00
Br 6.71 12.92 -0.10
Br 6.91 16.06 -0.02
Br 6.72 19.18 0.10
K 3.28 3.69 0.05
Br 3.27 10.20 -0.10
K 3.46 16.58 0.04

Relaxed: K8Br8
Energy released: 698 kcal/mol, ±2%

---

# Pair of linked rings of single atoms of C and N, C12N12

Start (Å):
C (2.89, -0.05, -0.00); C (2.32, 1.37, 0.00); C (1.40, 2.30, -0.01); C (-0.01, 2.63, -0.06); C (-1.45, 2.35, 0.08); C (-2.23, 1.23, 0.08); C (-2.57, -0.04, 0.04); C (-2.27, -1.35, -0.04); C (-1.43, -2.28, -0.01); C (0.02, -2.70, -0.05); C (1.19, -2.36, 0.07); C (2.25, -1.33, 0.00); N (5.53, -0.05, 0.04); N (5.14, 0.09, 1.30); N (4.13, 0.02, 2.17); N (2.75, -0.01, 2.61); N (1.33, 0.02, 2.30); N (0.41, 0.01, 1.33); N (0.13, 0.04, 0.10); N (0.55, 0.06, -1.26); N (1.45, -0.05, -2.43); N (2.79, 0.02, -2.62); N (4.18, -0.03, -2.33); N (4.86, 0.05, -1.29)

Relaxed: C12, 2 N3 and 3 N2 (nitrogen)
Energy released: 654 kcal/mol, ±2%

---

# Spiral of single atoms of Be and O, Be14O15

Start (Å):
O -0.41 0.75 0.06
Be -1.51 -0.00 -0.05
O -1.18 -1.43 -0.01
Be 0.10 -2.11 -0.03
O 1.54 -1.84 -0.03
Be 2.57 -0.84 0.02
O 2.97 0.62 0.02
Be 2.39 2.00 -0.08
O 1.36 3.09 0.02
Be 0.02 3.48 -0.04
O -1.41 3.44 0.01
Be -2.69 2.70 -0.02
O -3.78 1.74 -0.02
Be -4.30 0.41 -0.02
O -4.25 -1.16 -0.02
Be -3.72 -2.57 -0.09
O -2.90 -3.74 0.02
Be -1.84 -4.48 0.02
O -0.21 -5.09 0.04
Be 1.24 -4.97 -0.04
O 2.71 -4.64 -0.00
Be 3.91 -3.73 0.03
O 5.01 -2.61 0.01
Be 5.50 -1.27 0.14
O 5.68 0.18 0.11
Be 5.61 1.86 -0.02
O 5.23 3.21 0.00
Be 4.27 4.19 0.09
O 3.23 5.44 0.04

Relaxed: Be14O15
Energy released: 1169 kJ/mol, ±2%